Calculated vibrations (isolated molecules, harmonic):

NCOC(=O)c1nnc(CS[C@@H]2CN[C@@H]3CCCCN[C@H]3C2)[nH]1, C14H24N6O2S

Frequencies (harmonic, cm-1): 22, 25, 39, 58, 66, 82, 97, 97, 136, 140, 163, 196, 202, 213, 238, 273, 290, 316, 318, 328, 333, 351, 385, 394, 420, 431, 435, 485, 488, 502, 521, 538, 548, 624, 658, 682, 685, 726, 744, 779, 790, 796, 803, 818, 822, 845, 860, 882, 902, 906, 918, 940, 949, 954, 971, 992, 1002, 1025, 1031, 1049, 1050, 1070, 1083, 1111, 1119, 1141, 1151, 1167, 1171, 1179, 1188, 1197, 1204, 1232, 1251, 1253, 1259, 1274, 1288, 1290, 1306, 1310, 1317, 1332, 1355, 1358, 1374, 1386, 1397, 1401, 1402, 1413, 1414, 1420, 1428, 1434, 1458, 1474, 1478, 1482, 1484, 1489, 1497, 1504, 1504, 1509, 1514, 1521, 1593, 1672, 1802, 2928, 2956, 2973, 3013, 3016, 3022, 3031, 3034, 3053, 3058, 3068, 3070, 3077, 3078, 3080, 3086, 3106, 3127, 3169, 3218, 3496, 3542, 3563, 3637
Zero-point energy: 1055.1 kJ/mol
Entropy at 298.15 K (vibrations below 60 cm^-1 counted as 60): 635.6 J/(mol K)
Rotational constants (GHz): 0.300, 0.183, 0.122

NCOC(=O)c1nnc(CS[C@@H]2CN[C@H]3CCCCN[C@@H]3C2)[nH]1, C14H24N6O2S

Frequencies (harmonic, cm-1): 8, 16, 26, 46, 58, 68, 84, 90, 113, 124, 145, 162, 173, 190, 238, 268, 279, 293, 310, 322, 338, 362, 370, 379, 388, 442, 449, 466, 480, 510, 526, 534, 537, 603, 624, 674, 693, 746, 760, 778, 788, 793, 804, 807, 813, 826, 841, 886, 890, 902, 909, 910, 946, 951, 970, 996, 1029, 1033, 1038, 1044, 1084, 1087, 1100, 1109, 1133, 1140, 1147, 1151, 1163, 1176, 1185, 1193, 1204, 1215, 1234, 1260, 1266, 1285, 1289, 1299, 1304, 1305, 1311, 1330, 1358, 1364, 1372, 1382, 1391, 1399, 1401, 1404, 1406, 1422, 1428, 1439, 1469, 1479, 1482, 1491, 1493, 1496, 1499, 1503, 1505, 1506, 1515, 1527, 1586, 1673, 1752, 2929, 2940, 2951, 2971, 3016, 3025, 3027, 3035, 3050, 3058, 3072, 3072, 3076, 3077, 3082, 3083, 3114, 3126, 3183, 3531, 3531, 3546, 3639, 3642
Zero-point energy: 1054.7 kJ/mol
Entropy at 298.15 K (vibrations below 60 cm^-1 counted as 60): 651.9 J/(mol K)
Rotational constants (GHz): 0.796, 0.065, 0.064

NCOC(=O)n1nnnc1[C@@](S)(/C=N/O)C/C(=N/O)NOC(N)=O, C8H13N9O6S

Frequencies (harmonic, cm-1): 18, 31, 37, 56, 62, 67, 75, 84, 97, 103, 110, 120, 128, 137, 180, 205, 206, 222, 230, 258, 265, 300, 314, 330, 352, 365, 382, 386, 394, 413, 415, 423, 442, 458, 462, 484, 543, 554, 569, 634, 644, 698, 711, 716, 758, 771, 777, 779, 794, 817, 852, 902, 905, 922, 938, 938, 964, 979, 991, 996, 1022, 1055, 1102, 1113, 1123, 1152, 1161, 1211, 1226, 1260, 1267, 1290, 1331, 1347, 1354, 1358, 1364, 1392, 1411, 1420, 1434, 1455, 1467, 1489, 1519, 1550, 1638, 1685, 1694, 1710, 1803, 1840, 2689, 3083, 3098, 3142, 3162, 3164, 3486, 3551, 3581, 3643, 3722, 3841, 3853
Zero-point energy: 693.9 kJ/mol
Entropy at 298.15 K (vibrations below 60 cm^-1 counted as 60): 700.2 J/(mol K)
Rotational constants (GHz): 0.290, 0.184, 0.138